Calculated isomers (isolated molecules, 298.15 K, ±0.01 eV)

C13H13N

isomer: relative enthalpy (eV)
Nc1ccc([C@H]2[C@@H]3C=CC=C[C@@H]32)cc1: 0.000
Nc1ccc([C@@H]2[C@@H]3C=CC=C[C@@H]32)cc1: 0.067

C10H11FO2

OC/C=C/[C@@H](O)c1ccc(F)cc1: 0.000
OC/C=C\[C@@H](O)c1ccc(F)cc1: 0.062